# Conformers (computed, gas phase, atoms numbered as in the SMILES, hydrogens last, ±0.1 kcal/mol)

## N#CNc1ccc(C(=O)O)nc1NN

| conformer | shape | ΔE (kcal/mol) |
| --- | --- | --- |
| 1 | C2-N3-C4-C5 4°; C6-C7-C8-O9 0°; C7-C8-O10-H18 0°; N11-C12-N13-N14 -139°; C12-N13-N14-H20 -158°; hydrogen bond O10-H···N11 2.01 Å | 0.00 |
| 2 | C2-N3-C4-C5 -1°; C6-C7-C8-O9 1°; C7-C8-O10-H18 0°; N11-C12-N13-N14 8°; C12-N13-N14-H20 30°; hydrogen bond O10-H···N11 2.00 Å | 2.08 |
| 3 | C2-N3-C4-C5 2°; C6-C7-C8-O9 1°; C7-C8-O10-H18 -180°; N11-C12-N13-N14 4°; C12-N13-N14-H20 18° | 3.27 |
| 4 | C2-N3-C4-C5 2°; C6-C7-C8-O9 -179°; C7-C8-O10-H18 -180°; N11-C12-N13-N14 4°; C12-N13-N14-H20 18° | 3.90 |

## N#CNc1ccc(O)cc1/C=N/O

| conformer | shape | ΔE (kcal/mol) |
| --- | --- | --- |
| 1 | C2-N3-C4-C5 0°; C6-C7-O8-H17 0°; C9-C10-C11-N12 180°; C11-N12-O13-H20 180°; hydrogen bond N3-H···N12 1.91 Å | 0.00 |
| 2 | C2-N3-C4-C5 1°; C6-C7-O8-H17 -180°; C9-C10-C11-N12 -180°; C11-N12-O13-H20 -180°; hydrogen bond N3-H···N12 1.91 Å | 0.28 |
| 3 | C2-N3-C4-C5 6°; C6-C7-O8-H17 180°; C9-C10-C11-N12 21°; C11-N12-O13-H20 -179° | 5.94 |
| 4 | C2-N3-C4-C5 117°; C6-C7-O8-H17 -179°; C9-C10-C11-N12 -8°; C11-N12-O13-H20 179° | 7.20 |